**Vibrations (calculated, gas phase, harmonic)**

**C=Cc1cc(CC)ccn1, C9H11N**

Vibrational wavenumbers, cm⁻¹: 26, 75, 138, 189, 209, 237, 305, 342, 440, 458, 510, 578, 610, 704, 760, 784, 794, 855, 899, 906, 958, 989, 1000, 1006, 1014, 1050, 1079, 1092, 1133, 1183, 1258, 1282, 1298, 1326, 1336, 1362, 1413, 1414, 1464, 1496, 1505, 1513, 1518, 1608, 1644, 1684, 3040, 3048, 3090, 3122, 3122, 3157, 3166, 3168, 3172, 3191, 3258
Zero-point energy: 466 kJ/mol
Entropy at 298.15 K (vibrations below 60 cm^-1 counted as 60): 401.4 J/(mol K)
Rotational constants (GHz): 2.892, 0.818, 0.674

**NS(=O)(=O)[C@H]1CCC[C@@H](C(=O)O)CC1, C8H15NO4S**

Vibrational wavenumbers, cm⁻¹: 42, 54, 62, 104, 122, 180, 201, 212, 224, 278, 302, 326, 375, 382, 404, 434, 449, 482, 526, 537, 567, 584, 646, 661, 718, 735, 805, 825, 871, 875, 891, 908, 957, 983, 1027, 1047, 1074, 1083, 1091, 1140, 1157, 1176, 1180, 1189, 1211, 1251, 1274, 1288, 1302, 1322, 1340, 1354, 1377, 1380, 1394, 1400, 1406, 1413, 1427, 1486, 1492, 1498, 1501, 1514, 1594, 1808, 3032, 3035, 3039, 3041, 3048, 3053, 3062, 3081, 3097, 3104, 3107, 3113, 3540, 3652, 3771
Zero-point energy: 638 kJ/mol
Entropy at 298.15 K (vibrations below 60 cm^-1 counted as 60): 492.0 J/(mol K)
Rotational constants (GHz): 1.397, 0.333, 0.313

**Cc1nccc(F)n1, C5H5FN2**

Vibrational wavenumbers, cm⁻¹: 20, 186, 222, 316, 446, 483, 553, 580, 638, 766, 779, 844, 967, 1002, 1008, 1042, 1072, 1115, 1228, 1295, 1334, 1396, 1450, 1476, 1490, 1502, 1614, 1644, 3056, 3132, 3172, 3188, 3241
Zero-point energy: 253 kJ/mol
Entropy at 298.15 K (vibrations below 60 cm^-1 counted as 60): 343.9 J/(mol K)
Rotational constants (GHz): 3.873, 1.929, 1.298

**CC#C[C@H](O)/C=C\N(C)C, C8H13NO**

Vibrational wavenumbers, cm⁻¹: 18, 37, 49, 86, 143, 171, 219, 240, 251, 308, 325, 356, 375, 407, 487, 526, 564, 690, 744, 764, 833, 892, 925, 962, 1035, 1056, 1058, 1070, 1119, 1126, 1159, 1195, 1219, 1253, 1312, 1324, 1343, 1412, 1419, 1444, 1474, 1492, 1493, 1496, 1502, 1505, 1515, 1520, 1710, 2307, 2971, 2978, 3048, 3051, 3088, 3090, 3092, 3121, 3123, 3137, 3139, 3190, 3527
Zero-point energy: 517 kJ/mol
Entropy at 298.15 K (vibrations below 60 cm^-1 counted as 60): 453.7 J/(mol K)
Rotational constants (GHz): 2.149, 0.739, 0.650

**NC(=O)Nc1cnc(/C=C/n2cncn2)nc1, C9H9N7O**

Vibrational wavenumbers, cm⁻¹: 21, 35, 50, 57, 78, 115, 145, 191, 209, 270, 315, 340, 362, 400, 411, 421, 474, 503, 528, 536, 591, 654, 659, 685, 702, 769, 797, 806, 864, 868, 878, 901, 910, 941, 966, 981, 985, 1011, 1021, 1058, 1110, 1164, 1181, 1217, 1236, 1292, 1296, 1309, 1319, 1335, 1335, 1362, 1399, 1422, 1450, 1500, 1552, 1557, 1611, 1632, 1643, 1717, 1793, 3138, 3220, 3227, 3243, 3265, 3274, 3590, 3627, 3708
Zero-point energy: 510 kJ/mol
Entropy at 298.15 K (vibrations below 60 cm^-1 counted as 60): 512.2 J/(mol K)
Rotational constants (GHz): 2.156, 0.150, 0.140

**COCCOCc1ccco1, C8H12O3**

Vibrational wavenumbers, cm⁻¹: 24, 39, 80, 87, 126, 165, 232, 248, 317, 348, 377, 464, 543, 613, 643, 751, 766, 830, 844, 883, 887, 900, 937, 995, 1001, 1033, 1066, 1110, 1124, 1143, 1177, 1187, 1189, 1236, 1253, 1254, 1276, 1321, 1349, 1391, 1410, 1429, 1435, 1479, 1488, 1490, 1500, 1506, 1522, 1544, 1639, 2976, 2997, 3019, 3037, 3053, 3071, 3103, 3127, 3140, 3257, 3267, 3289
Zero-point energy: 508 kJ/mol
Entropy at 298.15 K (vibrations below 60 cm^-1 counted as 60): 440.4 J/(mol K)
Rotational constants (GHz): 2.093, 0.638, 0.547